Geometry of C[C@](S)(Nc1ccc[nH]1)c1cnc2cc(/C=N\O)ccc2n1, C15H15N5OS (computed, gas phase, Å, at the energy minimum):

37
C[C@](S)(Nc1ccc[nH]1)c1cnc2cc(/C=N\O)ccc2n1
H -1.4177 -1.5546 -2.3180
C 1.6300 0.9935 0.5669
C 4.4811 3.4672 -1.5673
C -4.6497 -3.7321 0.1007
C 2.7606 2.0517 -1.3259
H -5.5518 -4.3208 2.8819
N -0.1091 -0.4217 -0.3647
C -0.0821 -0.2427 2.0155
H -3.4113 -2.9955 -2.0579
H 3.2139 -0.7022 1.0745
H 3.5740 4.6787 -3.1381
N -5.3611 -4.2270 1.0452
N 4.0200 2.3633 -0.8924
H 0.4045 2.7514 0.4153
H -3.2189 -2.5221 2.2124
H -5.0171 -4.0329 -0.8732
C -1.7193 -1.5084 1.0735
S 2.9860 0.4552 1.7072
H 1.4709 2.9768 -2.8252
H 5.4502 3.8816 -1.3580
H 4.5007 1.8537 -0.1734
C -2.9296 -2.5726 -1.1863
C -2.8552 -2.3313 1.2183
H 0.4046 0.1563 2.8955
C -3.4661 -2.8664 0.0986
C 3.5097 3.8494 -2.4560
N -1.1350 -0.9915 2.1977
C 2.4091 2.9582 -2.2978
C -1.2008 -1.2255 -0.2063
O -4.9214 -3.8680 2.3172
H 1.3443 0.6073 -1.4046
N 2.0877 0.9402 -0.8049
C 0.4440 0.0541 0.7191
H 2.0598 3.0825 0.9385
C -1.8277 -1.7762 -1.3432
H 0.8995 2.3773 2.0776
C 1.2235 2.3928 1.0379

Rotational constants (GHz): 0.764, 0.107, 0.098